**Effects of one substituent (computed, gas phase, 298.15 K, ±1.9 kJ/mol)**

Addition of methanol to the carbonyl group with CO:

| substituent | molecule | product | reaction enthalpy (kJ/mol) |
| --- | --- | --- | --- |
| H | CC(=O)P(C)C | COC(C)(O)P(C)C | -39 |
| methylthio | CSCC(=O)P(C)C | COC(O)(CSC)P(C)C | -35 |
| 4-chlorophenyl | CP(C)C(=O)Cc1ccc(Cl)cc1 | COC(O)(Cc1ccc(Cl)cc1)P(C)C | -31 |
| cyclopropyl | CP(C)C(=O)CC1CC1 | COC(O)(CC1CC1)P(C)C | -30 |
| 2-thienyl | CP(C)C(=O)Cc1cccs1 | COC(O)(Cc1cccs1)P(C)C | -26 |
| carboxymethyl | CP(C)C(=O)CCC(=O)O | COC(O)(CCC(=O)O)P(C)C | -15 |
| trimethylsilyl | CP(C)C(=O)C[Si](C)(C)C | COC(O)(C[Si](C)(C)C)P(C)C | -13 |

Bond dissociation enthalpy:

| substituent | molecule | product | bond dissociation enthalpy (kJ/mol) |
| --- | --- | --- | --- |
| trimethylsilyl | CCC(C)(C)[Si](C)(C)C | [CH2]CC(C)(C)[Si](C)(C)C + [H] | 420 |
| aminomethyl | CCC(C)(C)CN | [CH2]CC(C)(C)CN + [H] | 421 |
| tert-butyl | CCC(C)(C)C(C)(C)C | [CH2]CC(C)(C)C(C)(C)C + [H] | 421 |
| isopropyl | CCC(C)(C)C(C)C | [CH2]CC(C)(C)C(C)C + [H] | 421 |
| allyl | C=CCC(C)(C)CC | [CH2]CC(C)(C)CC=C + [H] | 421 |
| phenoxy | CCC(C)(C)Oc1ccccc1 | [CH2]CC(C)(C)Oc1ccccc1 + [H] | 421 |
| amino | CCC(C)(C)N | [CH2]CC(C)(C)N + [H] | 421 |
| methoxymethyl | CCC(C)(C)COC | [CH2]CC(C)(C)COC + [H] | 421 |
| methyl | CCC(C)(C)C | [CH2]CC(C)(C)C + [H] | 421 |
| isopropenyl | C=C(C)C(C)(C)CC | [CH2]CC(C)(C)C(=C)C + [H] | 422 |
| 2-oxopropyl | CCC(C)(C)CC(C)=O | [CH2]CC(C)(C)CC(C)=O + [H] | 422 |
| cyanomethyl | CCC(C)(C)CC#N | [CH2]CC(C)(C)CC#N + [H] | 422 |
| cyclopropyl | CCC(C)(C)C1CC1 | [CH2]CC(C)(C)C1CC1 + [H] | 422 |
| silyl | CCC(C)(C)[SiH3] | [CH2]CC(C)(C)[SiH3] + [H] | 422 |
| methylthio | CCC(C)(C)SC | [CH2]CC(C)(C)SC + [H] | 422 |
| ethyl | CCC(C)(C)CC | [CH2]CC(C)(C)CC + [H] | 422 |
| vinyl | C=CC(C)(C)CC | [CH2]CC(C)(C)C=C + [H] | 422 |
| dihydroxyboryl | CCC(C)(C)B(O)O | [CH2]CC(C)(C)B(O)O + [H] | 422 |
| 4-methoxyphenyl | CCC(C)(C)c1ccc(OC)cc1 | [CH2]CC(C)(C)c1ccc(OC)cc1 + [H] | 422 |
| 4-methylphenyl | CCC(C)(C)c1ccc(C)cc1 | [CH2]CC(C)(C)c1ccc(C)cc1 + [H] | 422 |
| 2-hydroxyethyl | CCC(C)(C)CCO | [CH2]CC(C)(C)CCO + [H] | 422 |
| mercapto | CCC(C)(C)S | [CH2]CC(C)(C)S + [H] | 422 |
| phenyl | CCC(C)(C)c1ccccc1 | [CH2]CC(C)(C)c1ccccc1 + [H] | 422 |
| dimethylphosphino | CCC(C)(C)P(C)C | [CH2]CC(C)(C)P(C)C + [H] | 422 |
| 4-fluorophenyl | CCC(C)(C)c1ccc(F)cc1 | [CH2]CC(C)(C)c1ccc(F)cc1 + [H] | 422 |
| 4-pyridyl | CCC(C)(C)c1ccncc1 | [CH2]CC(C)(C)c1ccncc1 + [H] | 423 |
| 2-thienyl | CCC(C)(C)c1cccs1 | [CH2]CC(C)(C)c1cccs1 + [H] | 423 |
| 4-(trifluoromethyl)phenyl | CCC(C)(C)c1ccc(C(F)(F)F)cc1 | [CH2]CC(C)(C)c1ccc(C(F)(F)F)cc1 + [H] | 423 |
| propynyl | CC#CC(C)(C)CC | [CH2]CC(C)(C)C#CC + [H] | 423 |
| oxiranyl | CCC(C)(C)C1CO1 | [CH2]CC(C)(C)C1CO1 + [H] | 423 |
| carbamoyl | CCC(C)(C)C(N)=O | [CH2]CC(C)(C)C(N)=O + [H] | 423 |
| acetoxy | CCC(C)(C)OC(C)=O | [CH2]CC(C)(C)OC(C)=O + [H] | 423 |
| trifluoromethyl | CCC(C)(C)C(F)(F)F | [CH2]CC(C)(C)C(F)(F)F + [H] | 423 |
| methylsulfonyl | CCC(C)(C)S(C)(=O)=O | [CH2]CC(C)(C)S(C)(=O)=O + [H] | 423 |
| formyl | CCC(C)(C)C=O | [CH2]CC(C)(C)C=O + [H] | 423 |
| trifluoromethoxy | CCC(C)(C)OC(F)(F)F | [CH2]CC(C)(C)OC(F)(F)F + [H] | 424 |
| fluoro | CCC(C)(C)F | [CH2]CC(C)(C)F + [H] | 424 |
| bromo | CCC(C)(C)Br | [CH2]CC(C)(C)Br + [H] | 424 |
| cyano | CCC(C)(C)C#N | [CH2]CC(C)(C)C#N + [H] | 424 |
| carboxy | CCC(C)(C)C(=O)O | [CH2]CC(C)(C)C(=O)O + [H] | 424 |

| substituent | molecule | product | bond dissociation enthalpy (kJ/mol) |
| --- | --- | --- | --- |
| dimethylamino | CN(C)c1cocc1Br | CN(C)c1co[c]c1Br + [H] | 505 |
| methylthio | CSc1cocc1Br | CSc1co[c]c1Br + [H] | 506 |
| hydroxy | Oc1cocc1Br | Oc1co[c]c1Br + [H] | 506 |
| amino | Nc1cocc1Br | Nc1co[c]c1Br + [H] | 506 |
| methoxy | COc1cocc1Br | COc1co[c]c1Br + [H] | 506 |
| tert-butyl | CC(C)(C)c1cocc1Br | CC(C)(C)c1co[c]c1Br + [H] | 507 |
| benzyl | Brc1cocc1Cc1ccccc1 | Brc1[c]occ1Cc1ccccc1 + [H] | 507 |
| isopropyl | CC(C)c1cocc1Br | CC(C)c1co[c]c1Br + [H] | 507 |
| cyclopropyl | Brc1cocc1C1CC1 | Brc1[c]occ1C1CC1 + [H] | 507 |
| ethyl | CCc1cocc1Br | CCc1co[c]c1Br + [H] | 507 |
| methyl | Cc1cocc1Br | Cc1co[c]c1Br + [H] | 507 |
| aminomethyl | NCc1cocc1Br | NCc1co[c]c1Br + [H] | 507 |
| acetamido | CC(=O)Nc1cocc1Br | CC(=O)Nc1co[c]c1Br + [H] | 508 |
| phenyl | Brc1cocc1-c1ccccc1 | Brc1[c]occ1-c1ccccc1 + [H] | 508 |
| acetoxy | CC(=O)Oc1cocc1Br | CC(=O)Oc1co[c]c1Br + [H] | 508 |
| fluoro | Fc1cocc1Br | Fc1co[c]c1Br + [H] | 508 |
| hydroxymethyl | OCc1cocc1Br | OCc1co[c]c1Br + [H] | 508 |
| vinyl | C=Cc1cocc1Br | C=Cc1co[c]c1Br + [H] | 508 |
| bromo | Brc1cocc1Br | Brc1[c]occ1Br + [H] | 508 |
| chloro | Clc1cocc1Br | Clc1co[c]c1Br + [H] | 509 |
| H | Brc1ccoc1 | Brc1[c]occ1 + [H] | 509 |
| carbamoyl | NC(=O)c1cocc1Br | NC(=O)c1co[c]c1Br + [H] | 509 |
| ethynyl | C#Cc1cocc1Br | C#Cc1co[c]c1Br + [H] | 509 |
| acetyl | CC(=O)c1cocc1Br | CC(=O)c1co[c]c1Br + [H] | 509 |
| methoxycarbonyl | COC(=O)c1cocc1Br | COC(=O)c1co[c]c1Br + [H] | 511 |
| formyl | O=Cc1cocc1Br | O=Cc1co[c]c1Br + [H] | 511 |
| methylsulfonyl | CS(=O)(=O)c1cocc1Br | CS(=O)(=O)c1co[c]c1Br + [H] | 511 |
| carboxy | O=C(O)c1cocc1Br | O=C(O)c1co[c]c1Br + [H] | 512 |
| trifluoromethyl | FC(F)(F)c1cocc1Br | FC(F)(F)c1co[c]c1Br + [H] | 512 |
| nitro | O=[N+]([O-])c1cocc1Br | O=[N+]([O-])c1co[c]c1Br + [H] | 512 |
| cyano | N#Cc1cocc1Br | N#Cc1co[c]c1Br + [H] | 512 |